# Calculated geometry (gas phase, Å, at the energy minimum)

## O/N=C\c1ccccc1OC1CCCCC1, C13H17NO2

33
O/N=C\c1ccccc1OC1CCCCC1
C 0.098 -1.345 0.262
H 1.320 4.246 0.779
H 0.696 4.599 -1.619
C 0.087 2.558 -1.982
O 0.014 -0.069 0.724
H -1.400 1.571 -0.766
C 0.745 -1.707 -0.916
H 2.214 3.183 -0.289
H -0.793 -0.934 2.721
O -2.558 -3.602 2.523
H -3.252 -3.810 3.152
C -0.516 -2.327 1.069
H -0.902 -4.417 1.283
C -0.425 1.347 -1.206
H 1.507 0.724 -0.465
C 0.211 -4.024 -0.505
H 0.258 -5.063 -0.797
N -2.059 -2.398 3.041
C 0.699 2.184 0.865
H 1.038 2.306 -2.462
C 0.525 1.003 -0.070
C 1.215 3.399 0.101
H 1.304 -3.315 -2.209
H 1.380 1.909 1.671
H -0.612 2.806 -2.781
H -0.678 4.071 -0.663
H 1.207 -0.963 -1.545
H -0.558 0.490 -1.867
C 0.798 -3.046 -1.292
C 0.291 3.755 -1.059
C -0.445 -3.662 0.666
C -1.137 -1.876 2.320
H -0.271 2.409 1.317

Rotational constants (GHz): 0.970, 0.283, 0.237

## O/N=C/c1ccccc1Sc1ncnc(O)n1, C10H8N4O2S

25
O/N=C/c1ccccc1Sc1ncnc(O)n1
C 1.053 1.407 -1.131
C 2.220 1.591 -3.022
N 1.971 2.094 -1.817
O 0.196 -1.169 -3.249
C 0.967 -0.951 1.248
H 2.396 -3.543 1.251
O 2.428 -2.587 1.173
C -2.880 0.839 1.719
H -3.852 1.294 1.841
H -1.968 2.619 0.932
C 0.780 -0.077 -2.772
H -0.404 -1.484 -2.562
C -0.566 1.008 1.052
C -1.826 1.585 1.213
H 1.834 -0.326 1.055
H 2.953 2.113 -3.622
N 0.422 0.317 -1.550
N 1.092 -2.219 1.339
C -0.351 -0.333 1.406
N 1.665 0.511 -3.567
C -2.678 -0.495 2.061
C -1.427 -1.072 1.907
H -1.259 -2.104 2.179
S 0.727 2.064 0.460
H -3.494 -1.083 2.456

Rotational constants (GHz): 0.579, 0.337, 0.282